Calculated reaction thermochemistry (gas phase, 298.15 K, from a machine-learned potential, ±0.4 kcal/mol)

{"reaction": "C=CF + ethane, CC = C=C(C)F + methane, C", "type": "reverse of the exchange of groups with methane", "heat_of_reaction_kcal_per_mol": -8.8, "gibbs_energy_of_reaction_kcal_per_mol": -8.1, "log10_k": 5.9}
{"reaction": "CC(C)N = C=C(C)N + hydrogen, [H][H]", "type": "reverse of the hydrogenation of the C=C bond", "heat_of_reaction_kcal_per_mol": 23.9, "gibbs_energy_of_reaction_kcal_per_mol": 15.2, "log10_k": -11.1}